# Geometry, computed (gas phase, Å, at the energy minimum)

25
C7H15N3
N 2.908 -1.017 -1.978
C -0.600 -1.219 -0.812
H -2.330 -1.190 0.458
H -2.966 0.452 1.862
H 1.848 1.003 -0.544
H -0.775 2.414 2.771
H 0.300 1.187 -1.395
N 0.785 -0.775 -0.777
H -1.157 -0.736 -1.631
H -0.796 -1.476 1.303
H -2.470 2.169 3.463
H 1.096 -0.584 -2.864
H 0.114 2.119 0.829
N -1.209 0.528 0.775
C 0.813 0.664 -0.570
C -1.721 1.897 2.737
H 0.736 0.639 1.580
C -1.280 -0.900 0.502
C 1.475 -1.159 -2.007
H 3.281 -1.451 -1.144
C -2.005 0.953 1.830
H 1.236 -2.208 -2.183
H 3.187 -0.047 -1.969
C 0.148 1.034 0.740
H -0.617 -2.297 -0.977
SMILES: C=CN1CCN(CN)CC1